Enthalpies of isomers (computed, gas phase, 298.15 K):

C3H5BrClNO (±0.17 kcal/mol)

| isomer | ΔH relative to the lowest isomer listed (kcal/mol) |
| --- | --- |
| O/N=C(\CCl)CBr | 0.4 |
| O/N=C(/CCl)CBr | 0.0 |

C2H5ClN2 (±0.15 kcal/mol)

| isomer | ΔH relative to the lowest isomer listed (kcal/mol) |
| --- | --- |
| N/C=N/CCl | 0.1 |
| N/C=N\CCl | 0.0 |

C5H8O (±0.16 kcal/mol)

| isomer | ΔH relative to the lowest isomer listed (kcal/mol) |
| --- | --- |
| C=C(O)/C=C\C | 3.1 |
| C=C(O)/C=C/C | 0.0 |

C16H30N4O2Si (±0.3 kcal/mol)

| isomer | ΔH relative to the lowest isomer listed (kcal/mol) |
| --- | --- |
| C[Si](C)(C)C[C@@H]1CNC[C@@]1(N)/C=C\N1CCC[C@@]1(C=O)/C=N\O | 6.7 |
| C[Si](C)(C)C[C@@H]1CNC[C@@]1(N)/C=C\N1CCC[C@]1(C=O)/C=N/O | 4.9 |
| C[Si](C)(C)C[C@@H]1CNC[C@@]1(N)/C=C/N1CCC[C@]1(C=O)/C=N\O | 1.3 |
| C[Si](C)(C)C[C@@H]1CNC[C@@]1(N)/C=C/N1CCC[C@]1(C=O)/C=N/O | 0.0 |

C12H14O3 (±0.2 kcal/mol)

| isomer | ΔH relative to the lowest isomer listed (kcal/mol) |
| --- | --- |
| COc1ccc(/C=C\CCC(=O)O)cc1 | 2.2 |
| COc1ccc(/C=C/CCC(=O)O)cc1 | 0.0 |

C7H7FO2 (±0.2 kcal/mol)

| isomer | ΔH relative to the lowest isomer listed (kcal/mol) |
| --- | --- |
| FC[C@@H]1O[C@@H]1c1ccco1 | 1.1 |
| FC[C@@H]1O[C@H]1c1ccco1 | 0.0 |

C11H10F2O (±0.2 kcal/mol)

| isomer | ΔH relative to the lowest isomer listed (kcal/mol) |
| --- | --- |
| O=C(/C=C\c1ccccc1)CC(F)F | 4.1 |
| O=C(/C=C/c1ccccc1)CC(F)F | 0.0 |

C6H11NO3 (±0.2 kcal/mol)

| isomer | ΔH relative to the lowest isomer listed (kcal/mol) |
| --- | --- |
| COCC[C@@H](O)[C@H](O)C#N | 0.2 |
| COCC[C@@H](O)[C@@H](O)C#N | 0.0 |